Calculated electron affinities of radicals (isolated molecules, 298.15 K, ±0.4 kcal/mol)

radical                   anion                      electron affinity (kcal/mol)
O=C[CH]C(F)F              O=C[CH-]C(F)F              62.2
O=C[CH]C(F)(F)F           O=C[CH-]C(F)(F)F           66.0
O=C[CH]C(=O)F             O=C[CH-]C(=O)F             77.5
O=C[CH]C(=O)[N+](=O)[O-]  O=C[CH-]C(=O)[N+](=O)[O-]  94.9